# Conformers, calculated (gas phase, atoms numbered as in the SMILES, hydrogens last, from a machine-learned potential, ±0.1 kcal/mol)

## CC(=O)NN1C=CNC=C1

{"conformer": "1", "shape": "C1-C2-N4-N5 -2°; C2-N4-N5-C6 -115°", "delta_e_kcal_per_mol": 0.00}
{"conformer": "2", "shape": "C1-C2-N4-N5 -174°; C2-N4-N5-C6 87°", "delta_e_kcal_per_mol": 1.88}

## C[Si](C)(C)[C@]12CCS[C@@H]([N+](=O)[O-])[C@H]1CCCCN2

{"conformer": "1", "shape": "C1-Si2-C5-C6 83°; S8-C9-N10-O11 -170°; Si2 on C5 axial; N18 on C5 equatorial; N10 on C9 equatorial; C14 on C13 axial", "delta_e_kcal_per_mol": 0.00}
{"conformer": "2", "shape": "C1-Si2-C5-C6 -173°; S8-C9-N10-O11 -177°", "delta_e_kcal_per_mol": 0.77}
{"conformer": "3", "shape": "C1-Si2-C5-C6 -103°; S8-C9-N10-O11 -111°", "delta_e_kcal_per_mol": 3.68}

## C[Si](C)(C)[C@]12CCS[C@@H]([N+](=O)[O-])[C@@H]1CCCCN2

{"conformer": "1", "shape": "C1-Si2-C5-C6 -126°; S8-C9-N10-O11 -110°", "delta_e_kcal_per_mol": 0.00}
{"conformer": "2", "shape": "C1-Si2-C5-C6 177°; S8-C9-N10-O11 -105°", "delta_e_kcal_per_mol": 0.85}
{"conformer": "3", "shape": "C1-Si2-C5-C6 -35°; S8-C9-N10-O11 63°; Si2 on C5 axial; N18 on C5 equatorial; N10 on C9 equatorial; C14 on C13 equatorial", "delta_e_kcal_per_mol": 2.09}
{"conformer": "4", "shape": "C1-Si2-C5-C6 91°; S8-C9-N10-O11 -105°", "delta_e_kcal_per_mol": 2.95}
{"conformer": "5", "shape": "C1-Si2-C5-C6 101°; S8-C9-N10-O11 74°", "delta_e_kcal_per_mol": 2.97}

## CC(=O)O/C=C/[C@H](F)C=O

{"conformer": "1", "shape": "C1-C2-O4-C5 -179°; C2-O4-C5-C6 178°; C5-C6-C7-F8 3°; C6-C7-C9-O10 -78°", "delta_e_kcal_per_mol": 0.00}
{"conformer": "2", "shape": "C1-C2-O4-C5 -180°; C2-O4-C5-C6 180°; C5-C6-C7-F8 -115°; C6-C7-C9-O10 -41°", "delta_e_kcal_per_mol": 0.11}
{"conformer": "3", "shape": "C1-C2-O4-C5 178°; C2-O4-C5-C6 178°; C5-C6-C7-F8 -122°; C6-C7-C9-O10 114°", "delta_e_kcal_per_mol": 0.81}
{"conformer": "4", "shape": "C1-C2-O4-C5 178°; C2-O4-C5-C6 176°; C5-C6-C7-F8 3°; C6-C7-C9-O10 121°", "delta_e_kcal_per_mol": 2.20}

## CC(=O)O/C=C\[C@H](F)C=O

{"conformer": "1", "shape": "C1-C2-O4-C5 180°; C2-O4-C5-C6 -177°; C5-C6-C7-F8 -138°; C6-C7-C9-O10 -86°", "delta_e_kcal_per_mol": 0.00}
{"conformer": "2", "shape": "C1-C2-O4-C5 180°; C2-O4-C5-C6 178°; C5-C6-C7-F8 -133°; C6-C7-C9-O10 -82°", "delta_e_kcal_per_mol": 0.01}
{"conformer": "3", "shape": "C1-C2-O4-C5 -178°; C2-O4-C5-C6 172°; C5-C6-C7-F8 88°; C6-C7-C9-O10 -72°", "delta_e_kcal_per_mol": 0.68}
{"conformer": "4", "shape": "C1-C2-O4-C5 -179°; C2-O4-C5-C6 177°; C5-C6-C7-F8 -138°; C6-C7-C9-O10 116°", "delta_e_kcal_per_mol": 0.76}
{"conformer": "5", "shape": "C1-C2-O4-C5 -178°; C2-O4-C5-C6 -176°; C5-C6-C7-F8 2°; C6-C7-C9-O10 -73°", "delta_e_kcal_per_mol": 2.33}

## CN(C)/C=N/C(=O)CCCl

{"conformer": "1", "shape": "C1-N2-C4-N5 0°; C4-N5-C6-O7 -1°; N5-C6-C8-C9 -178°; C6-C8-C9-Cl10 179°", "delta_e_kcal_per_mol": 0.00}
{"conformer": "2", "shape": "C1-N2-C4-N5 178°; C4-N5-C6-O7 -11°; N5-C6-C8-C9 -161°; C6-C8-C9-Cl10 74°", "delta_e_kcal_per_mol": 0.60}
{"conformer": "3", "shape": "C1-N2-C4-N5 -1°; C4-N5-C6-O7 -19°; N5-C6-C8-C9 -46°; C6-C8-C9-Cl10 -63°", "delta_e_kcal_per_mol": 0.68}